Calculated vibrations of C=C(/C=C/[Si](C)(C)C)[C@@H]1CO1, C9H16OSi (gas phase, harmonic)

Vibrational wavenumbers, cm⁻¹: 27, 49, 69, 95, 154, 159, 162, 172, 178, 187, 190, 221, 239, 284, 301, 324, 437, 562, 584, 631, 676, 700, 702, 717, 739, 767, 783, 798, 847, 865, 865, 883, 893, 928, 935, 984, 1016, 1050, 1107, 1159, 1181, 1226, 1283, 1287, 1288, 1295, 1307, 1334, 1425, 1458, 1459, 1461, 1462, 1471, 1471, 1479, 1526, 1620, 1677, 3026, 3026, 3028, 3104, 3107, 3109, 3110, 3111, 3113, 3114, 3114, 3133, 3133, 3154, 3210, 3253
Zero-point energy: 141.5 kcal/mol
Entropy at 298.15 K (vibrations below 60 cm^-1 counted as 60): 504.2 J/(mol K)
Rotational constants (GHz): 1.774, 0.409, 0.378